# Reaction enthalpies from bond strengths, computed (gas phase, 298.15 K, bond dissociation enthalpies in kcal/mol, from a machine-learned potential, ±0.5 kcal/mol)

C#CCCOCOCB(O)O + F -> C#CF + CCOCOCB(O)O; broken C-C in C#CCCOCOCB(O)O 125.5, F-H in F 136.3; formed C-F in C#CF 129.6, C-H in CCOCOCB(O)O 102.5; ΔH 261.8 - 232.1 = 29.7 kcal/mol